**Calculated vibrations (isolated molecules, harmonic)**

**C[C@@H](C[S@](C)=O)OC(=O)C[C@H]1CO1, C8H14O4S**

Frequencies (harmonic, cm-1): 34, 49, 80, 93, 104, 127, 139, 182, 226, 227, 230, 255, 291, 330, 361, 381, 388, 430, 472, 508, 580, 678, 712, 726, 820, 854, 879, 883, 904, 934, 956, 977, 982, 1012, 1054, 1086, 1106, 1130, 1140, 1157, 1162, 1179, 1206, 1238, 1250, 1283, 1293, 1339, 1359, 1391, 1398, 1419, 1440, 1450, 1457, 1475, 1488, 1496, 1506, 1541, 1790, 3043, 3046, 3048, 3059, 3100, 3112, 3118, 3121, 3131, 3137, 3150, 3155, 3162, 3218
Zero-point energy: 575.6 kJ/mol
Entropy at 298.15 K (vibrations below 60 cm^-1 counted as 60): 504.7 J/(mol K)
Rotational constants (GHz): 1.048, 0.483, 0.386

**C[C@@H](C[S@@](C)=O)OC(=O)CCC(=O)O, C8H14O5S**

Frequencies (harmonic, cm-1): 23, 46, 57, 76, 86, 102, 123, 156, 168, 230, 233, 243, 249, 277, 300, 342, 366, 401, 464, 472, 504, 532, 600, 625, 644, 674, 683, 775, 830, 834, 882, 908, 948, 957, 966, 980, 1010, 1061, 1084, 1105, 1122, 1164, 1173, 1201, 1231, 1266, 1269, 1288, 1333, 1337, 1374, 1387, 1396, 1415, 1439, 1453, 1461, 1463, 1468, 1475, 1496, 1508, 1801, 1810, 3043, 3047, 3052, 3065, 3075, 3097, 3116, 3117, 3130, 3136, 3143, 3152, 3159, 3775
Zero-point energy: 588.9 kJ/mol
Entropy at 298.15 K (vibrations below 60 cm^-1 counted as 60): 531.9 J/(mol K)
Rotational constants (GHz): 0.679, 0.568, 0.371

**C[C@@H](C[S@](C)=O)OC(=O)CCC(=O)O, C8H14O5S**

Frequencies (harmonic, cm-1): 52, 55, 74, 100, 119, 146, 158, 160, 205, 220, 241, 251, 268, 284, 325, 346, 373, 418, 421, 532, 564, 570, 604, 629, 665, 681, 710, 746, 852, 863, 874, 882, 939, 962, 978, 993, 1021, 1048, 1066, 1104, 1110, 1193, 1198, 1228, 1238, 1258, 1293, 1299, 1339, 1363, 1373, 1375, 1401, 1422, 1448, 1461, 1462, 1463, 1480, 1485, 1495, 1517, 1772, 1796, 3042, 3048, 3050, 3068, 3075, 3093, 3129, 3129, 3130, 3144, 3146, 3151, 3161, 3449
Zero-point energy: 590.9 kJ/mol
Entropy at 298.15 K (vibrations below 60 cm^-1 counted as 60): 514.2 J/(mol K)
Rotational constants (GHz): 0.838, 0.528, 0.433

**C[C@@H](C[S@@](C)=O)OC(=O)CCCO, C8H16O4S**

Frequencies (harmonic, cm-1): 21, 27, 69, 71, 84, 110, 114, 151, 159, 216, 226, 237, 261, 275, 284, 307, 323, 363, 433, 458, 484, 485, 586, 686, 720, 774, 784, 839, 882, 909, 932, 946, 959, 971, 989, 1063, 1083, 1104, 1107, 1129, 1135, 1164, 1182, 1206, 1225, 1254, 1271, 1294, 1330, 1334, 1348, 1374, 1400, 1420, 1428, 1450, 1459, 1462, 1469, 1478, 1490, 1496, 1506, 1530, 1785, 3004, 3045, 3047, 3048, 3050, 3051, 3067, 3098, 3100, 3115, 3118, 3134, 3138, 3152, 3165, 3863
Zero-point energy: 635.9 kJ/mol
Entropy at 298.15 K (vibrations below 60 cm^-1 counted as 60): 534.5 J/(mol K)
Rotational constants (GHz): 1.083, 0.326, 0.283

**C[C@@H](C[S@](C)=O)OC(=O)CCCO, C8H16O4S**

Frequencies (harmonic, cm-1): 38, 62, 88, 112, 114, 130, 174, 184, 214, 237, 250, 250, 276, 288, 303, 356, 381, 399, 461, 494, 527, 599, 634, 681, 719, 724, 819, 856, 881, 907, 936, 956, 960, 976, 980, 1048, 1059, 1099, 1102, 1119, 1129, 1165, 1178, 1243, 1249, 1257, 1284, 1309, 1347, 1372, 1386, 1389, 1403, 1412, 1414, 1439, 1454, 1476, 1483, 1484, 1485, 1495, 1508, 1516, 1794, 3017, 3043, 3044, 3046, 3047, 3059, 3067, 3094, 3100, 3109, 3118, 3126, 3141, 3152, 3159, 3578
Zero-point energy: 639.8 kJ/mol
Entropy at 298.15 K (vibrations below 60 cm^-1 counted as 60): 506.0 J/(mol K)
Rotational constants (GHz): 0.881, 0.595, 0.420

**C[C@@H](C[S@](C)=O)OC(=O)C[N+](=O)[O-], C6H11NO5S**

Frequencies (harmonic, cm-1): 30, 39, 53, 78, 94, 118, 144, 180, 214, 220, 238, 263, 280, 334, 366, 408, 413, 462, 549, 584, 612, 691, 702, 724, 814, 855, 872, 935, 956, 958, 973, 996, 1022, 1041, 1081, 1112, 1171, 1213, 1228, 1233, 1285, 1337, 1364, 1378, 1398, 1415, 1427, 1442, 1456, 1459, 1475, 1498, 1509, 1623, 1822, 3044, 3051, 3056, 3084, 3112, 3124, 3133, 3143, 3151, 3161, 3189
Zero-point energy: 480.9 kJ/mol
Entropy at 298.15 K (vibrations below 60 cm^-1 counted as 60): 505.9 J/(mol K)
Rotational constants (GHz): 1.200, 0.421, 0.349